## Geometry and vibrations, computed (isolated molecules, Å, at the energy minimum)

### O=S(=O)(Nc1cnsn1)[C@@H]1CC[C@H]2CCNC[C@H]2NC1, C11H19N5O2S2

39
O=S(=O)(Nc1cnsn1)[C@@H]1CC[C@H]2CCNC[C@H]2NC1 C11H19N5O2S2
H 2.4734 2.0434 0.3966
C -0.4399 -1.3796 -0.0838
H -3.1298 -2.5644 0.9513
H -0.8642 3.7896 -0.1662
N -2.3119 -3.1490 0.8449
C -0.0598 1.8214 -0.5570
C 0.4569 -1.0452 -1.2789
H -0.0619 -4.8652 1.4267
C 0.1135 3.3106 -0.2181
N -0.1876 -4.4476 3.4755
H 0.5695 3.4106 0.7706
H 0.5760 3.8639 -2.2316
H 0.2070 -1.7372 0.7215
H -2.0717 -0.0185 -0.3531
O -0.5687 -3.8891 -0.7543
N 1.4938 -0.1138 -0.8554
C -1.3052 -0.2233 0.3991
S -1.1814 -3.5221 4.3708
H 3.3671 1.6848 -1.0639
H 2.3805 -0.3936 -1.2489
N 2.3665 3.5093 -1.1103
H -1.8196 -0.5282 1.3133
C -1.6716 -3.4492 2.0508
H -0.8485 1.7433 -1.3120
C -0.5634 -4.3314 2.2170
H 2.8489 3.6234 -1.9891
H 1.1752 1.4235 -2.2734
S -1.4455 -2.7882 -0.5201
C 1.2505 1.2824 -1.1837
H 0.9230 -1.9642 -1.6314
H 1.0012 5.0935 -1.0436
H -0.1533 -0.6493 -2.0988
O -2.4241 -2.3969 -1.4802
C 2.4328 2.1095 -0.6933
N -2.1123 -2.9195 3.1743
H 0.3201 0.8590 1.3408
H -1.2011 1.7245 1.2375
C 0.9947 4.0194 -1.2287
C -0.5292 1.0633 0.6853

Harmonic vibrations (cm^-1): 21, 28, 34, 59, 71, 128, 141, 171, 197, 210, 227, 237, 253, 287, 309, 322, 335, 342, 387, 408, 448, 461, 473, 513, 527, 544, 556, 563, 584, 640, 686, 710, 711, 750, 756, 788, 808, 823, 844, 856, 862, 899, 901, 914, 933, 946, 982, 1008, 1026, 1030, 1062, 1065, 1087, 1101, 1123, 1152, 1169, 1185, 1191, 1192, 1194, 1219, 1231, 1244, 1252, 1283, 1304, 1310, 1314, 1326, 1338, 1346, 1362, 1374, 1378, 1386, 1392, 1397, 1409, 1415, 1423, 1424, 1451, 1481, 1489, 1492, 1494, 1499, 1509, 1516, 1531, 1553, 2928, 2970, 3002, 3015, 3026, 3028, 3032, 3037, 3055, 3069, 3075, 3076, 3084, 3092, 3102, 3252, 3550, 3555, 3574
Zero-point energy: 848.7 kJ/mol
Entropy at 298.15 K (vibrations below 60 cm^-1 counted as 60): 572.9 J/(mol K)
Rotational constants (GHz): 0.532, 0.148, 0.133

### O=S(=O)(Nc1coc2ncncc12)c1cnns1, C8H5N5O3S2

23
O=S(=O)(Nc1coc2ncncc12)c1cnns1 C8H5N5O3S2
S -1.4234 -0.2048 -2.1661
C 0.8428 2.2056 0.8696
H -0.1056 -3.4525 -2.6823
C 0.3059 0.9800 1.2676
O -0.3347 -3.5102 0.1137
H -1.1475 0.1671 2.6598
H 2.5127 0.3795 -1.1073
N 0.8375 -1.4020 0.5027
C -0.8076 -1.6784 -1.6148
N -0.7598 -1.8414 -3.8954
C 0.9717 -0.0004 0.4483
C -0.6505 1.0470 2.2778
N -0.9888 2.2258 2.7977
C -0.4994 -2.4499 -2.7065
N -1.2459 -0.6532 -3.7743
C -0.3889 3.3207 2.3116
O 1.7682 2.0404 -0.1068
S -0.5770 -2.1122 0.0643
O -1.6083 -1.4701 0.7997
C 1.8142 0.6965 -0.3535
N 0.5346 3.3885 1.3487
H -0.6871 4.2617 2.7511
H 1.6369 -1.9378 0.1943

Harmonic vibrations (cm^-1): 17, 31, 40, 91, 111, 145, 180, 209, 229, 286, 317, 339, 383, 398, 426, 493, 515, 539, 565, 576, 590, 594, 624, 640, 643, 662, 761, 780, 792, 813, 816, 888, 889, 894, 907, 946, 1003, 1088, 1094, 1119, 1149, 1167, 1209, 1235, 1257, 1265, 1285, 1302, 1335, 1369, 1404, 1436, 1455, 1483, 1489, 1618, 1627, 1652, 3208, 3212, 3253, 3274, 3575
Zero-point energy: 381.0 kJ/mol
Entropy at 298.15 K (vibrations below 60 cm^-1 counted as 60): 502.6 J/(mol K)
Rotational constants (GHz): 0.660, 0.268, 0.235

### O=S(=O)(Nc1cocn1)[C@@]12CCCCC[C@H]1CC2, C12H18N2O3S

36
O=S(=O)(Nc1cocn1)[C@@]12CCCCC[C@H]1CC2 C12H18N2O3S
H -1.6323 -2.8191 -2.2610
H -0.5151 -2.9241 -0.0261
C -1.7775 0.4848 -2.0871
H -1.2593 -1.1724 1.3580
C -2.0009 1.6769 -1.1307
H -0.2697 -1.8648 -2.9001
C -0.5240 -0.4270 1.0413
O 1.1189 1.4793 -0.7920
H -1.0184 0.7422 -2.8278
S 1.2645 0.0759 -1.0129
H -3.1024 0.5637 0.3900
H 0.3328 -0.5423 1.7083
H 3.5457 -0.1759 4.2633
C -0.1694 -0.8065 -0.3898
N 2.5177 -0.3935 -0.0537
C 3.2584 0.0799 3.2598
O 1.5745 -0.4309 -2.3094
C 2.6914 1.4063 1.6676
H 2.8213 -1.3468 -0.1806
H -2.8099 2.2899 -1.5303
C -2.3307 1.3369 0.3314
C -1.1331 0.9680 1.2217
H -2.6956 0.2740 -2.6405
C -1.3878 -0.7764 -1.3548
H -0.3603 1.7241 1.0849
C -0.8827 -2.0671 -2.0273
H -2.7780 2.2300 0.7722
C 2.7477 0.1318 1.2178
H -1.4531 1.0343 2.2641
C -0.0120 -2.3090 -0.7710
H -2.2216 -1.0651 -0.7100
H -1.1096 2.3022 -1.1295
N 3.1152 -0.7142 2.2507
H 2.4504 2.3528 1.2288
H 0.9947 -2.6908 -0.9275
O 3.0105 1.3730 3.0024

Harmonic vibrations (cm^-1): 30, 39, 55, 125, 137, 148, 183, 203, 216, 258, 272, 300, 303, 345, 347, 353, 367, 398, 431, 439, 486, 503, 521, 585, 628, 650, 665, 691, 740, 752, 774, 784, 815, 840, 855, 864, 905, 912, 923, 936, 939, 952, 1009, 1020, 1042, 1058, 1083, 1083, 1092, 1102, 1134, 1164, 1166, 1184, 1195, 1222, 1235, 1240, 1242, 1251, 1263, 1274, 1280, 1304, 1314, 1332, 1339, 1356, 1378, 1382, 1389, 1395, 1399, 1419, 1455, 1479, 1488, 1492, 1499, 1501, 1506, 1514, 1557, 1659, 3018, 3022, 3032, 3035, 3040, 3050, 3067, 3067, 3076, 3079, 3088, 3100, 3110, 3124, 3156, 3287, 3329, 3604
Zero-point energy: 792.2 kJ/mol
Entropy at 298.15 K (vibrations below 60 cm^-1 counted as 60): 523.2 J/(mol K)
Rotational constants (GHz): 0.686, 0.318, 0.279

### O=S(=O)(Nc1conn1)[C@@H]1SCc2nnsc2S1, C6H5N5O3S4

23
O=S(=O)(Nc1conn1)[C@@H]1SCc2nnsc2S1 C6H5N5O3S4
S 0.9251 -2.1766 0.6950
N -3.0985 0.8352 0.5659
O -3.8487 1.6981 2.4148
H -0.8403 2.0265 -0.4603
C -2.1171 1.6418 1.1007
H 2.8759 -0.8455 0.2276
C 2.1270 -1.4600 -1.6757
S -0.5959 -0.7003 -1.5127
N -4.1203 0.8521 1.2928
O 1.4992 1.1646 0.2311
O 0.3033 0.6131 2.3540
N -0.8540 1.8025 0.5259
N 3.1268 -1.6496 -2.5894
H -1.1376 -1.0807 0.7332
C -2.6161 2.1566 2.2491
S 1.1961 -0.8825 -3.9131
C -0.1899 -0.8495 0.2432
S 0.3400 0.7375 0.9384
C 0.9510 -1.0260 -2.2383
C 2.4052 -1.7099 -0.2357
H -2.2073 2.8119 2.9953
H 3.0723 -2.5652 -0.1396
N 2.8038 -1.3943 -3.8020

Harmonic vibrations (cm^-1): 21, 25, 36, 46, 101, 110, 156, 182, 223, 226, 250, 284, 301, 315, 333, 365, 403, 429, 480, 505, 531, 537, 575, 611, 625, 627, 642, 658, 695, 703, 766, 783, 800, 815, 841, 862, 896, 909, 969, 1009, 1050, 1088, 1147, 1153, 1184, 1200, 1208, 1248, 1261, 1298, 1323, 1351, 1387, 1435, 1460, 1470, 1525, 1648, 3076, 3084, 3132, 3300, 3564
Zero-point energy: 354.3 kJ/mol
Entropy at 298.15 K (vibrations below 60 cm^-1 counted as 60): 537.6 J/(mol K)
Rotational constants (GHz): 0.668, 0.192, 0.173

### O=S(=O)(Nc1csc2nnccc12)c1c[nH]nn1, C8H6N6O2S2

24
O=S(=O)(Nc1csc2nnccc12)c1c[nH]nn1 C8H6N6O2S2
C -0.8451 -1.7576 0.5849
C -0.7854 0.9086 -2.6141
H -1.0484 -2.5125 -0.1587
C -0.9721 -0.1833 2.4684
N -0.4279 -1.2868 -2.7628
N 1.3959 -1.1184 -0.2054
N -1.7736 0.2777 -3.2738
O 2.6398 -0.5030 -2.2193
O 1.5931 1.2809 -0.8315
C 1.1183 0.8978 2.2150
C 0.0754 -0.1096 -2.3014
N -0.4691 1.4505 3.9596
S -2.0020 -1.4235 1.8183
N -1.5571 -1.0472 -3.3556
H 1.3307 2.3876 3.7520
C 0.7053 1.6176 3.3245
H 1.5618 -2.0523 -0.5579
H -0.7602 1.9642 -2.4207
S 1.5765 -0.0180 -1.4141
N -1.3231 0.5359 3.5299
C 0.2310 -0.0630 1.7507
C 0.2797 -0.9948 0.6616
H -2.6082 0.6625 -3.6812
H 2.0647 1.0867 1.7316

Harmonic vibrations (cm^-1): 22, 37, 54, 80, 112, 158, 169, 209, 215, 281, 302, 352, 366, 405, 424, 431, 496, 516, 537, 550, 555, 612, 629, 657, 679, 708, 732, 744, 784, 810, 822, 844, 860, 868, 917, 984, 988, 1014, 1047, 1053, 1098, 1123, 1146, 1163, 1188, 1200, 1221, 1249, 1301, 1334, 1342, 1361, 1414, 1446, 1459, 1482, 1538, 1560, 1594, 1614, 3204, 3225, 3231, 3301, 3560, 3658
Zero-point energy: 412.9 kJ/mol
Entropy at 298.15 K (vibrations below 60 cm^-1 counted as 60): 507.0 J/(mol K)
Rotational constants (GHz): 0.613, 0.277, 0.230

### O=S(=O)(Nc1n[nH]c2ccccc12)[C@@H](/C=N\O)Oc1nccnn1, C12H11N7O4S

35
O=S(=O)(Nc1n[nH]c2ccccc12)[C@@H](/C=N\O)Oc1nccnn1 C12H11N7O4S
N 1.8757 1.7042 2.3665
C -1.3973 -2.1604 -0.0658
H -2.7681 0.9412 0.3413
C 1.4664 0.9812 3.3897
O 2.1279 1.8382 0.1409
C -2.8620 -2.1556 1.7899
H 1.7150 0.3291 -1.2387
N 1.2729 -0.1276 0.9606
C -1.6713 -0.8049 -0.3133
O 0.0079 3.0369 -2.3813
C -3.1491 -0.7912 1.5550
C -0.8666 -0.5033 -1.4474
H -3.8426 -0.2826 2.2091
O 1.9098 0.6845 -3.6630
H 1.5551 1.4189 4.3753
H -3.3413 -2.6559 2.6197
C 0.9466 -0.3041 3.2076
H -0.0842 -3.4497 -1.1444
N 0.8740 -0.8517 2.0059
H 0.5999 -0.9090 4.0317
C -1.9893 -2.8622 0.9919
S -0.0082 1.9819 -1.4276
H -1.7680 -3.9032 1.1780
C -2.5645 -0.1044 0.5136
N -0.7637 0.7141 -2.1531
O -0.5803 2.1408 -0.1323
N 2.8073 1.7101 -3.3340
N -0.1759 -1.5473 -1.8575
H 2.1466 0.4813 -4.5710
H -0.3894 0.5893 -3.0878
C 1.7316 1.4151 -1.1447
C 2.6716 2.0498 -2.1148
N -0.5139 -2.5534 -1.0217
C 1.7245 1.0953 1.1892
H 3.3030 2.8546 -1.7675

Harmonic vibrations (cm^-1): 25, 30, 44, 49, 60, 76, 95, 119, 153, 163, 177, 210, 221, 231, 258, 281, 311, 339, 368, 375, 394, 405, 416, 435, 478, 492, 508, 536, 546, 560, 574, 591, 616, 632, 668, 680, 693, 739, 755, 758, 765, 780, 812, 814, 856, 878, 881, 889, 916, 922, 938, 961, 992, 1000, 1025, 1031, 1071, 1104, 1109, 1130, 1137, 1152, 1171, 1189, 1194, 1207, 1261, 1276, 1300, 1305, 1339, 1351, 1354, 1386, 1393, 1405, 1417, 1438, 1456, 1470, 1481, 1537, 1552, 1585, 1599, 1632, 1674, 1714, 3094, 3184, 3184, 3197, 3207, 3215, 3217, 3224, 3532, 3697, 3838
Zero-point energy: 654.9 kJ/mol
Entropy at 298.15 K (vibrations below 60 cm^-1 counted as 60): 611.9 J/(mol K)
Rotational constants (GHz): 0.348, 0.224, 0.177